Calculated conformers (isolated molecules, atoms numbered as in the SMILES, hydrogens last, ±0.4 kJ/mol)

OB(O)[C@@H]1CCCC[C@H]2CCC[C@H]21:

conformer: shape | energy above the lowest (kJ/mol)
1: H14-O1-B2-O3 0°; O1-B2-O3-H15 179°; O1-B2-C4-C5 67° | 0.00
2: H14-O1-B2-O3 1°; O1-B2-O3-H15 -1°; O1-B2-C4-C5 79° | 11.69
3: H14-O1-B2-O3 -1°; O1-B2-O3-H15 1°; O1-B2-C4-C5 154° | 17.78
4: H14-O1-B2-O3 0°; O1-B2-O3-H15 0°; O1-B2-C4-C5 63° | 18.82
5: H14-O1-B2-O3 0°; O1-B2-O3-H15 0°; O1-B2-C4-C5 61° | 25.30

OB(O)[C@@H]1CCCCC[C@H]1C(F)F:

1: H14-O1-B2-O3 0°; O1-B2-O3-H15 -178°; O1-B2-C4-C5 166°; C9-C10-C11-F12 -61° | 0.00
2: H14-O1-B2-O3 -179°; O1-B2-O3-H15 2°; O1-B2-C4-C5 79°; C9-C10-C11-F12 64° | 8.04
3: H14-O1-B2-O3 -3°; O1-B2-O3-H15 3°; O1-B2-C4-C5 76°; C9-C10-C11-F12 63° | 12.80
4: H14-O1-B2-O3 -1°; O1-B2-O3-H15 -1°; O1-B2-C4-C5 131°; C9-C10-C11-F12 -55° | 13.52
5: H14-O1-B2-O3 -3°; O1-B2-O3-H15 1°; O1-B2-C4-C5 101°; C9-C10-C11-F12 -64° | 19.25

OB(O)[C@@H]1CCCCC[C@@H]1/C=C/c1cccnc1:

1: H19-O1-B2-O3 0°; O1-B2-O3-H20 1°; O1-B2-C4-C5 144°; C9-C10-C11-C12 122°; C11-C12-C13-C14 13° | 0.00
2: H19-O1-B2-O3 0°; O1-B2-O3-H20 1°; O1-B2-C4-C5 143°; C9-C10-C11-C12 123°; C11-C12-C13-C14 162° | 1.04
3: H19-O1-B2-O3 0°; O1-B2-O3-H20 1°; O1-B2-C4-C5 143°; C9-C10-C11-C12 118°; C11-C12-C13-C14 -165° | 1.14
4: H19-O1-B2-O3 -1°; O1-B2-O3-H20 1°; O1-B2-C4-C5 3°; C9-C10-C11-C12 120°; C11-C12-C13-C14 163° | 4.47
5: H19-O1-B2-O3 0°; O1-B2-O3-H20 0°; O1-B2-C4-C5 119°; C9-C10-C11-C12 123°; C11-C12-C13-C14 10° | 5.13

OB(O)[C@@H]1CCCCC[C@@H]1/C=C\c1cccnc1:

1: H19-O1-B2-O3 4°; O1-B2-O3-H20 -178°; O1-B2-C4-C5 -161°; C9-C10-C11-C12 134°; C11-C12-C13-C14 124° | 0.00
2: H19-O1-B2-O3 180°; O1-B2-O3-H20 -1°; O1-B2-C4-C5 89°; C9-C10-C11-C12 109°; C11-C12-C13-C14 -46° | 1.35
3: H19-O1-B2-O3 0°; O1-B2-O3-H20 -1°; O1-B2-C4-C5 83°; C9-C10-C11-C12 112°; C11-C12-C13-C14 134° | 8.77
4: H19-O1-B2-O3 1°; O1-B2-O3-H20 3°; O1-B2-C4-C5 8°; C9-C10-C11-C12 124°; C11-C12-C13-C14 131° | 11.54

OB(O)[C@@H]1CCCCC[C@H]1/C=C/c1cccnc1:

1: H19-O1-B2-O3 0°; O1-B2-O3-H20 179°; O1-B2-C4-C5 77°; C9-C10-C11-C12 -126°; C11-C12-C13-C14 157° | 0.00
2: H19-O1-B2-O3 -180°; O1-B2-O3-H20 175°; O1-B2-C4-C5 9°; C9-C10-C11-C12 -115°; C11-C12-C13-C14 -1° | 5.44
3: H19-O1-B2-O3 -1°; O1-B2-O3-H20 0°; O1-B2-C4-C5 79°; C9-C10-C11-C12 -124°; C11-C12-C13-C14 -14° | 9.10
4: H19-O1-B2-O3 0°; O1-B2-O3-H20 -1°; O1-B2-C4-C5 -85°; C9-C10-C11-C12 -126°; C11-C12-C13-C14 -8° | 9.16
5: H19-O1-B2-O3 -1°; O1-B2-O3-H20 1°; O1-B2-C4-C5 79°; C9-C10-C11-C12 -122°; C11-C12-C13-C14 161° | 11.30

OB(O)[C@@H]1CCCCCO1:

1: H11-O1-B2-O3 180°; O1-B2-O3-H12 0°; O1-B2-C4-C5 126°; hydrogen bond O1-H···O10 2.10 Å | 0.00
2: H11-O1-B2-O3 -180°; O1-B2-O3-H12 0°; O1-B2-C4-C5 124°; hydrogen bond O1-H···O10 2.08 Å | 2.67
3: H11-O1-B2-O3 1°; O1-B2-O3-H12 180°; O1-B2-C4-C5 -55°; hydrogen bond O3-H···O10 2.08 Å | 8.94
4: H11-O1-B2-O3 -179°; O1-B2-O3-H12 179°; O1-B2-C4-C5 -52°; hydrogen bond O3-H···O10 2.09 Å | 10.84
5: H11-O1-B2-O3 -2°; O1-B2-O3-H12 178°; O1-B2-C4-C5 81° | 22.94